Calculated vibrations (gas phase, harmonic):

**CC(=O)OCCS(C)(=O)=O, C5H10O4S**

Vibrational wavenumbers, cm⁻¹: 80, 88, 105, 120, 146, 178, 222, 270, 293, 338, 351, 434, 451, 471, 532, 599, 645, 671, 772, 839, 887, 966, 984, 996, 1017, 1066, 1072, 1118, 1175, 1224, 1264, 1289, 1352, 1360, 1378, 1400, 1423, 1439, 1461, 1474, 1482, 1488, 1510, 1802, 3058, 3065, 3066, 3083, 3127, 3141, 3146, 3164, 3176, 3182
Zero-point energy: 99.3 kcal/mol
Entropy at 298.15 K (vibrations below 60 cm^-1 counted as 60): 432.1 J/(mol K)
Rotational constants (GHz): 2.075, 0.815, 0.773

**CC(=O)OCCc1ccco1, C8H10O3**

Vibrational wavenumbers, cm⁻¹: 24, 46, 56, 84, 124, 146, 266, 307, 358, 422, 499, 609, 611, 632, 657, 696, 745, 812, 838, 876, 899, 914, 931, 986, 1013, 1024, 1058, 1073, 1099, 1117, 1181, 1229, 1244, 1278, 1294, 1310, 1376, 1403, 1418, 1434, 1479, 1481, 1487, 1497, 1554, 1650, 1795, 3047, 3066, 3084, 3125, 3141, 3150, 3183, 3256, 3267, 3294
Zero-point energy: 106.7 kcal/mol
Entropy at 298.15 K (vibrations below 60 cm^-1 counted as 60): 434.7 J/(mol K)
Rotational constants (GHz): 2.159, 0.675, 0.611

**CC(=O)OCCc1cccs1, C8H10O2S**

Vibrational wavenumbers, cm⁻¹: 25, 39, 44, 74, 97, 122, 269, 291, 326, 333, 454, 509, 577, 608, 614, 659, 706, 723, 764, 791, 846, 868, 876, 917, 1000, 1038, 1063, 1072, 1074, 1087, 1100, 1188, 1244, 1275, 1297, 1319, 1342, 1396, 1405, 1426, 1480, 1481, 1488, 1492, 1503, 1580, 1798, 3057, 3067, 3084, 3112, 3142, 3148, 3183, 3206, 3224, 3256
Zero-point energy: 104.6 kcal/mol
Entropy at 298.15 K (vibrations below 60 cm^-1 counted as 60): 449.6 J/(mol K)
Rotational constants (GHz): 3.037, 0.403, 0.368

**CC(C)(C)CCC#N, C7H13N**

Vibrational wavenumbers, cm⁻¹: 54, 96, 126, 232, 237, 275, 278, 335, 336, 367, 388, 415, 474, 532, 766, 767, 935, 950, 951, 956, 961, 974, 1038, 1078, 1084, 1192, 1235, 1288, 1290, 1313, 1353, 1397, 1405, 1406, 1433, 1479, 1488, 1492, 1494, 1498, 1516, 1517, 1526, 2296, 3026, 3026, 3030, 3036, 3070, 3078, 3102, 3103, 3104, 3106, 3107, 3110, 3121
Zero-point energy: 117.6 kcal/mol
Entropy at 298.15 K (vibrations below 60 cm^-1 counted as 60): 398.2 J/(mol K)
Rotational constants (GHz): 4.053, 0.975, 0.959

**CC(C)(C)CCN, C6H15N**

Vibrational wavenumbers, cm⁻¹: 67, 110, 188, 233, 261, 270, 281, 329, 337, 340, 412, 428, 498, 764, 765, 868, 944, 946, 954, 956, 960, 1029, 1048, 1092, 1108, 1131, 1240, 1281, 1291, 1335, 1345, 1395, 1401, 1407, 1407, 1430, 1479, 1488, 1493, 1493, 1511, 1515, 1515, 1525, 1664, 2997, 3021, 3024, 3029, 3038, 3053, 3096, 3097, 3097, 3101, 3103, 3110, 3112, 3493, 3577
Zero-point energy: 129.4 kcal/mol
Entropy at 298.15 K (vibrations below 60 cm^-1 counted as 60): 385.9 J/(mol K)
Rotational constants (GHz): 4.139, 1.413, 1.399

**CC(C)CCB(O)O, C5H13BO2**

Vibrational wavenumbers, cm⁻¹: 31, 71, 108, 114, 225, 246, 256, 306, 401, 409, 452, 472, 495, 539, 615, 750, 793, 841, 928, 930, 968, 981, 1022, 1037, 1071, 1084, 1144, 1203, 1229, 1235, 1319, 1329, 1378, 1380, 1388, 1407, 1421, 1440, 1459, 1490, 1497, 1504, 1511, 1519, 2986, 3009, 3019, 3024, 3028, 3030, 3071, 3096, 3101, 3110, 3120, 3856, 3881
Zero-point energy: 116.3 kcal/mol
Entropy at 298.15 K (vibrations below 60 cm^-1 counted as 60): 410.4 J/(mol K)
Rotational constants (GHz): 4.292, 0.841, 0.739